## Proton affinities, calculated (isolated molecules, 298.15 K, machine-learned potential, ±0.7 kcal/mol)

### O=C(Nc1ccccc1)c1ccncc1NO

| ion formed | atom | proton affinity (kcal/mol) |
| --- | --- | --- |
| O=C(Nc1ccccc1)c1cc[nH+]cc1NO | N | 227.1 |
| ONc1cnccc1C(=[OH+])Nc1ccccc1 | O | 215.0 |
| O=C(Nc1ccccc1)c1ccncc1[NH2+]O | N | 214.3 |

### O=C(Nc1ccccc1)c1cncc(NO)c1

| ion formed | atom | proton affinity (kcal/mol) |
| --- | --- | --- |
| O=C(Nc1ccccc1)c1c[nH+]cc(NO)c1 | N | 224.6 |
| ONc1cncc(C(=[OH+])Nc2ccccc2)c1 | O | 214.5 |
| O=C(Nc1ccccc1)c1cncc([NH2+]O)c1 | N | 200.2 |

### O=C(Nc1ccccc1)n1nnnc1C=CC(O)c1ccccc1

| ion formed | atom | proton affinity (kcal/mol) |
| --- | --- | --- |
| O=C(Nc1ccccc1)n1nn[nH+]c1C=CC(O)c1ccccc1 | N | 222.1 |
| O=C(Nc1ccccc1)n1n[nH+]nc1C=CC(O)c1ccccc1 | N | 211.5 |
| OC(C=Cc1nnnn1C(=[OH+])Nc1ccccc1)c1ccccc1 | O | 206.5 |
| O=C(Nc1ccccc1)n1[nH+]nnc1C=CC(O)c1ccccc1 | N | 202.7 |

### O=C(Nc1ccccc1F)NC1CCOC2CCNCCC12

| ion formed | atom | proton affinity (kcal/mol) |
| --- | --- | --- |
| O=C(Nc1ccccc1F)NC1CCOC2CC[NH2+]CCC12 | N | 237.1 |
| [OH+]=C(Nc1ccccc1F)NC1CCOC2CCNCCC12 | O | 225.0 |